**Calculated reaction enthalpies from bond strengths (gas phase, 298.15 K, bond dissociation enthalpies in kJ/mol, machine-learned potential, ±3 kJ/mol)**

C#CCC=CC(=O)CCc1ccccc1 + S -> C#CCS + C=CC(=O)CCc1ccccc1
Broken: C-C in C#CCC=CC(=O)CCc1ccccc1 377, S-H in S 380
Formed: C-S in C#CCS 257, C-H in C=CC(=O)CCc1ccccc1 463
ΔH = 757 - 720 = 37 kJ/mol